## Calculated enthalpies of homolysis (isolated molecules, 298.15 K, some bonds left out, ±2 kJ/mol)

### O=Cc1ccc(-c2ccc(F)cc2)o1

| bond | radicals formed | enthalpy of homolysis (kJ/mol) |
| --- | --- | --- |
| C-C | O=Cc1cc[c]o1 + Fc1cc[c]cc1 | 537.4 |
| C-F | O=Cc1ccc(-c2cc[c]cc2)o1 + [F] | 529.6 |
| C-H | O=Cc1[c]cc(-c2ccc(F)cc2)o1 + [H] | 503.7 |
| C-H | O=Cc1c[c]c(-c2ccc(F)cc2)o1 + [H] | 500.8 |
| C-H | O=Cc1ccc(-c2c[c]c(F)cc2)o1 + [H] | 483.0 |
| C-H | O=Cc1ccc(-c2[c]cc(F)cc2)o1 + [H] | 473.5 |
| C-C | [CH]=O + Fc1ccc(-c2cc[c]o2)cc1 | 447.3 |
| C-H | O=[C]c1ccc(-c2ccc(F)cc2)o1 + [H] | 380.7 |

### ClC=CCCc1ccccc1

| bond | radicals formed | enthalpy of homolysis (kJ/mol) |
| --- | --- | --- |
| C-H | ClC=CCCc1cc[c]cc1 + [H] | 472.4 |
| C-H | ClC=CCCc1c[c]ccc1 + [H] | 470.7 |
| C-H | ClC=CCCc1[c]cccc1 + [H] | 470.3 |
| C-H | Cl[C]=CCCc1ccccc1 + [H] | 456.6 |
| C-H | ClC=[C]CCc1ccccc1 + [H] | 452.9 |
| C-C | [CH2]CC=CCl + [c]1ccccc1 | 432.1 |
| C-C | [CH]=CCl + [CH2]Cc1ccccc1 | 430.8 |
| C-Cl | [Cl] + [CH]=CCCc1ccccc1 | 400.5 |
| C-H | ClC=CC[CH]c1ccccc1 + [H] | 368.3 |
| C-H | ClC=C[CH]Cc1ccccc1 + [H] | 355.1 |
| C-C | [CH2]C=CCl + [CH2]c1ccccc1 | 258.9 |

### C=CC1CCCC(C2CC2)N1

| bond | radicals formed | enthalpy of homolysis (kJ/mol) |
| --- | --- | --- |
| C-H | [CH]=CC1CCCC(C2CC2)N1 + [H] | 466.3 |
| C-H | C=[C]C1CCCC(C2CC2)N1 + [H] | 456.8 |
| C-H | C=CC1CCCC(C2[CH]C2)N1 + [H] | 455.7 |
| C-H | C=CC1CCCC([C]2CC2)N1 + [H] | 450.5 |
| C-H | C=CC1[CH]CCC(C2CC2)N1 + [H] | 421.9 |
| C-H | C=CC1CC[CH]C(C2CC2)N1 + [H] | 421.7 |
| C-H | C=CC1C[CH]CC(C2CC2)N1 + [H] | 414.0 |
| N-H | C=CC1CCCC(C2CC2)[N]1 + [H] | 402.8 |
| C-C | [CH]=C + [CH]1CCCC(C2CC2)N1 | 393.6 |
| C-C | C=CC1CCC[CH]N1 + [CH]1CC1 | 389.8 |
| C-H | C=CC1CCC[C](C2CC2)N1 + [H] | 380.4 |
| C-H | C=C[C]1CCCC(C2CC2)N1 + [H] | 336.7 |

### Clc1cccc(COC2CSC3CCC3C2)c1Cl

| bond | radicals formed | enthalpy of homolysis (kJ/mol) |
| --- | --- | --- |
| C-H | Clc1[c]ccc(COC2CSC3CCC3C2)c1Cl + [H] | 478.9 |
| C-H | Clc1cc[c]c(COC2CSC3CCC3C2)c1Cl + [H] | 477.6 |
| C-H | Clc1c[c]cc(COC2CSC3CCC3C2)c1Cl + [H] | 473.8 |
| C-H | Clc1cccc(COC2CSC3C[CH]C3C2)c1Cl + [H] | 426.8 |
| C-H | Clc1cccc(COC2CSC3[CH]CC3C2)c1Cl + [H] | 425.0 |
| C-C | Clc1[c]cccc1Cl + [CH2]OC1CSC2CCC2C1 | 422.6 |
| C-H | Clc1cccc(COC2[CH]C3CCC3SC2)c1Cl + [H] | 410.5 |
| C-H | Clc1cccc(CO[C]2CSC3CCC3C2)c1Cl + [H] | 407.9 |
| C-H | Clc1cccc(COC2CSC3CC[C]3C2)c1Cl + [H] | 406.5 |
| C-Cl | Clc1[c]c(COC2CSC3CCC3C2)ccc1 + [Cl] | 404.4 |
| C-Cl | [Cl] + Clc1[c]cccc1COC1CSC2CCC2C1 | 403.4 |
| C-H | Clc1cccc(COC2CS[C]3CCC3C2)c1Cl + [H] | 399.0 |
| C-H | Clc1cccc(COC2[CH]SC3CCC3C2)c1Cl + [H] | 386.9 |
| C-O | [O]Cc1cccc(Cl)c1Cl + [CH]1CSC2CCC2C1 | 360.2 |
| C-H | Clc1cccc([CH]OC2CSC3CCC3C2)c1Cl + [H] | 343.6 |
| C-O | [CH2]c1cccc(Cl)c1Cl + [O]C1CSC2CCC2C1 | 306.2 |

### FC(F)c1ncccn1

| bond | radicals formed | enthalpy of homolysis (kJ/mol) |
| --- | --- | --- |
| C-H | FC(F)c1nc[c]cn1 + [H] | 480.5 |
| C-F | [F] + F[CH]c1ncccn1 | 449.2 |
| C-H | FC(F)c1n[c]ccn1 + [H] | 448.9 |
| C-C | F[CH]F + [c]1ncccn1 | 422.2 |
| C-H | F[C](F)c1ncccn1 + [H] | 394.8 |

### C=CCC(O)CC(=O)O

| bond | radicals formed | enthalpy of homolysis (kJ/mol) |
| --- | --- | --- |
| O-H | C=CCC(O)CC([O])=O + [H] | 464.4 |
| C-H | [CH]=CCC(O)CC(=O)O + [H] | 464.3 |
| C-O | C=CCC(O)C[C]=O + [OH] | 461.3 |
| C-H | C=[C]CC(O)CC(=O)O + [H] | 454.9 |
| O-H | C=CCC([O])CC(=O)O + [H] | 454.3 |
| C-C | [CH]=C + [CH2]C(O)CC(=O)O | 425.0 |
| C-O | C=CC[CH]CC(=O)O + [OH] | 411.0 |
| C-H | C=CCC(O)[CH]C(=O)O + [H] | 404.4 |
| C-C | [CH2]C(O)CC=C + O=[C]O | 397.3 |
| C-H | C=CC[C](O)CC(=O)O + [H] | 396.7 |
| C-H | C=C[CH]C(O)CC(=O)O + [H] | 365.6 |
| C-C | C=CC[CH]O + [CH2]C(=O)O | 352.4 |
| C-C | [CH2]C=C + O=C(O)C[CH]O | 302.5 |

### O=C(CCO)NCCl

| bond | radicals formed | enthalpy of homolysis (kJ/mol) |
| --- | --- | --- |
| N-H | O=C(CCO)[N]CCl + [H] | 460.6 |
| O-H | [O]CCC(=O)NCCl + [H] | 448.2 |
| C-N | O=[C]CCO + [NH]CCl | 407.9 |
| C-O | [CH2]CC(=O)NCCl + [OH] | 405.0 |
| C-H | O=C(C[CH]O)NCCl + [H] | 402.9 |
| C-H | O=C([CH]CO)NCCl + [H] | 402.0 |
| C-N | [NH]C(=O)CCO + [CH2]Cl | 400.2 |
| C-H | O=C(CCO)N[CH]Cl + [H] | 398.3 |
| C-C | O=[C]NCCl + [CH2]CO | 384.5 |
| C-C | [CH2]C(=O)NCCl + [CH2]O | 365.6 |
| C-Cl | [CH2]NC(=O)CCO + [Cl] | 327.0 |

### CC(CCC#N)C(F)(F)F

| bond | radicals formed | enthalpy of homolysis (kJ/mol) |
| --- | --- | --- |
| C-F | CC(CCC#N)[C](F)F + [F] | 534.4 |
| C-C | [CH2]CC(C)C(F)(F)F + [C]#N | 503.1 |
| C-H | CC([CH]CC#N)C(F)(F)F + [H] | 420.3 |
| C-C | C[CH]CCC#N + F[C](F)F | 415.1 |
| C-H | C[C](CCC#N)C(F)(F)F + [H] | 414.0 |
| C-H | CC(C[CH]C#N)C(F)(F)F + [H] | 388.0 |
| C-C | [CH3] + N#CCC[CH]C(F)(F)F | 384.0 |
| C-C | C[CH]C(F)(F)F + [CH2]CC#N | 379.1 |
| C-C | [CH2]C(C)C(F)(F)F + [CH2]C#N | 348.1 |